Calculated bond dissociation enthalpy by substituent (isolated molecules, 298.15 K, ±2 kJ/mol)

substituent	molecule	product	bond dissociation enthalpy (kJ/mol)
vinyl	C=CCNc1cccc(C(C)=O)c1	[CH2]C=C + CC(=O)c1cccc([NH])c1	247.7
formyl	CC(=O)c1cccc(NCC=O)c1	CC(=O)c1cccc([NH])c1 + [CH2]C=O	283.9
methoxycarbonyl	COC(=O)CNc1cccc(C(C)=O)c1	[CH2]C(=O)OC + CC(=O)c1cccc([NH])c1	295.5
isopropyl	CC(=O)c1cccc(NCC(C)C)c1	CC(=O)c1cccc([NH])c1 + [CH2]C(C)C	311.5
aminomethyl	CC(=O)c1cccc(NCCN)c1	CC(=O)c1cccc([NH])c1 + [CH2]CN	318.4

substituent	molecule	product	bond dissociation enthalpy (kJ/mol)
silyl	CC(=O)OC(C#N)C[SiH3]	[CH3] + N#CC(C[SiH3])O[C]=O	401.5
tert-butyl	CC(=O)OC(C#N)CC(C)(C)C	[CH3] + CC(C)(C)CC(C#N)O[C]=O	401.7
H	CC(=O)OC(C)C#N	[CH3] + CC(C#N)O[C]=O	401.7
chloromethyl	CC(=O)OC(C#N)CCCl	[CH3] + N#CC(CCCl)O[C]=O	402.2
difluoromethyl	CC(=O)OC(C#N)CC(F)F	[CH3] + N#CC(CC(F)F)O[C]=O	404.2

substituent	molecule	product	bond dissociation enthalpy (kJ/mol)
carboxy	CC(CN)CC(=O)O	C[C](CN)CC(=O)O + [H]	402.2
ethyl	CCCC(C)CN	CCC[C](C)CN + [H]	404.8
aminomethyl	CC(CN)CCN	C[C](CN)CCN + [H]	406.5
vinyl	C=CCC(C)CN	C=CC[C](C)CN + [H]	408.0
fluoro	CC(CN)CF	C[C](CN)CF + [H]	408.0